**Bond strengths, computed (gas phase, 298.15 K, from a machine-learned potential, ±0.02 eV)**

O=C(O)C1CC(c2ccccc2)CO1

bond: radicals formed, bond dissociation enthalpy (eV)
C-H: O=C(O)C1CC(c2cc[c]cc2)CO1 + [H], 4.907
C-H: O=C(O)C1CC(c2c[c]ccc2)CO1 + [H], 4.890
C-H: O=C(O)C1CC(c2[c]cccc2)CO1 + [H], 4.852
O-H: [O]C(=O)C1CC(c2ccccc2)CO1 + [H], 4.808
C-O: O=[C]C1CC(c2ccccc2)CO1 + [OH], 4.757
C-C: O=C(O)C1C[CH]CO1 + [c]1ccccc1, 4.409
C-H: O=C(O)C1[CH]C(c2ccccc2)CO1 + [H], 4.299
C-H: O=C(O)C1CC(c2ccccc2)[CH]O1 + [H], 4.145
C-C: O=[C]O + [CH]1CC(c2ccccc2)CO1, 3.776
C-H: O=C(O)C1C[C](c2ccccc2)CO1 + [H], 3.747
C-H: O=C(O)[C]1CC(c2ccccc2)CO1 + [H], 3.678

NC(O)(CCO)OC(F)(F)F

C-F: NC(O)(CCO)O[C](F)F + [F], 5.582
O-H: NC([O])(CCO)OC(F)(F)F + [H], 4.824
O-H: NC(O)(CC[O])OC(F)(F)F + [H], 4.680
N-H: [NH]C(O)(CCO)OC(F)(F)F + [H], 4.604
C-H: NC(O)([CH]CO)OC(F)(F)F + [H], 4.512
C-O: NC([O])(O)CCO + F[C](F)F, 4.438
C-O: N[C](CCO)OC(F)(F)F + [OH], 4.425
C-O: N[C](O)CCO + [O]C(F)(F)F, 4.400
C-O: [CH2]CC(N)(O)OC(F)(F)F + [OH], 4.222
C-H: NC(O)(C[CH]O)OC(F)(F)F + [H], 4.141
C-N: [NH2] + OCC[C](O)OC(F)(F)F, 4.099
C-C: [CH2]C(N)(O)OC(F)(F)F + [CH2]O, 4.009
C-C: N[C](O)OC(F)(F)F + [CH2]CO, 3.953

CS(=O)(=O)c1cnc(C2CC2)cn1

C-C: CS(=O)(=O)c1cn[c]cn1 + [CH]1CC1, 4.896
C-H: CS(=O)(=O)c1[c]nc(C2CC2)cn1 + [H], 4.762
C-H: CS(=O)(=O)c1cnc(C2[CH]C2)cn1 + [H], 4.739
C-H: CS(=O)(=O)c1cnc(C2CC2)[c]n1 + [H], 4.688
C-H: [CH2]S(=O)(=O)c1cnc(C2CC2)cn1 + [H], 4.542
C-H: CS(=O)(=O)c1cnc([C]2CC2)cn1 + [H], 4.368
C-S: C[S](=O)=O + [c]1cnc(C2CC2)cn1, 3.305
C-S: [CH3] + O=[S](=O)c1cnc(C2CC2)cn1, 3.162

NCNC(=O)OCCO

N-H: NC[N]C(=O)OCCO + [H], 4.694
O-H: NCNC(=O)OCC[O] + [H], 4.620
C-N: [NH]CN + O=[C]OCCO, 4.422
N-H: [NH]CNC(=O)OCCO + [H], 4.386
C-O: NCN[C]=O + [O]CCO, 4.295
C-H: NCNC(=O)O[CH]CO + [H], 4.276
C-O: [CH2]COC(=O)NCN + [OH], 4.134
C-H: N[CH]NC(=O)OCCO + [H], 4.082
C-N: [CH2]N + [NH]C(=O)OCCO, 4.023
C-H: NCNC(=O)OC[CH]O + [H], 3.957
C-O: NCNC([O])=O + [CH2]CO, 3.923
C-C: [CH2]OC(=O)NCN + [CH2]O, 3.760
C-N: [NH2] + [CH2]NC(=O)OCCO, 3.581